**Proton affinities of COc1ccc(CCCBr)cc1, calculated (gas phase, 298.15 K, ±2 kJ/mol)**

{"ion_formed": "C[OH+]c1ccc(CCCBr)cc1", "atom": "O", "proton_affinity_kj_per_mol": 789.2}